Computed heats of reaction (isolated molecules, 298.15 K, machine-learned potential, ±0.6 kcal/mol)

reaction: type; heat of reaction (kcal/mol); ΔG (kcal/mol)
C=C(CC)COC=CS + Cl (hydrogen chloride) → CCC(C)(Cl)COC=CS: addition of hydrogen chloride to the C=C bond; -17.2; -6.5
C=C(F)COC=COC + [H][H] (hydrogen) → C=C(F)COCCOC: hydrogenation of the C=C bond; -27.5; -19.0
C=C(N)COC=CO + Br (hydrogen bromide) → C=C(N)COCC(O)Br: addition of hydrogen bromide to the C=C bond; -15.3; -4.2
C=C(S)COC=CCN + ClCl (chlorine) → C=C(S)C(Cl)OC=CCN + Cl (hydrogen chloride): chlorination of a saturated carbon; -29.7; -29.4
C=COCC(=C)B(O)O + BrBr (bromine) → C=COCC(Br)(CBr)B(O)O: addition of bromine to the C=C bond; -27.5; -15.8
C=COCC(=C)Br + Br (hydrogen bromide) → C=C(Br)COC(C)Br: addition of hydrogen bromide to the C=C bond; -19.7; -8.6
C=COCC(=C)C#CC + C=CC=C (1,3-butadiene) → C=C(C#CC)COC1CC=CCC1: Diels-Alder reaction with 1,3-butadiene; -37.4; -22.6
C=COCC(=C)C(=C)C + C=CC=C (1,3-butadiene) → C=COCC(=C)C1(C)CC=CCC1: Diels-Alder reaction with 1,3-butadiene; -33.8; -18.5